**Enthalpies of homolysis (calculated, gas phase, 298.15 K, some bonds left out, ±0.5 kcal/mol)**

**N#CC1CCCC1C(F)(F)F**

bond: radicals formed; enthalpy of homolysis (kcal/mol)
- C-C: [C]#N + FC(F)(F)C1[CH]CCC1; 116.5
- C-C: N#CC1[CH]CCC1 + F[C](F)F; 97.6
- C-F: N#CC1CCCC1[C](F)F + [F] (fluorine atom); 127.6
- C-H: N#C[C]1CCCC1C(F)(F)F + [H] (hydrogen atom); 90.0
- C-H: N#CC1[CH]CCC1C(F)(F)F + [H] (hydrogen atom); 98.8
- C-H: N#CC1C[CH]CC1C(F)(F)F + [H] (hydrogen atom); 98.0
- C-H: N#CC1CC[CH]C1C(F)(F)F + [H] (hydrogen atom); 98.0
- C-H: N#CC1CCC[C]1C(F)(F)F + [H] (hydrogen atom); 99.7

**C=C(C=CC(C)(C)C)C(F)F**

- C-C: C=[C]C(F)F + [CH]=CC(C)(C)C; 116.2
- C-C: [CH]=CC(=C)C(F)F + C[C](C)C (tert-butyl radical); 98.9
- C-C: C=C(C=C[C](C)C)C(F)F + [CH3] (methyl radical); 68.8
- C-C: C=[C]C=CC(C)(C)C + F[CH]F; 95.1
- C-F: C=C([CH]F)C=CC(C)(C)C + [F] (fluorine atom); 107.6
- C-H: [CH]=C(C=CC(C)(C)C)C(F)F + [H] (hydrogen atom); 113.3
- C-H: C=C([C]=CC(C)(C)C)C(F)F + [H] (hydrogen atom); 101.3
- C-H: C=C(C=[C]C(C)(C)C)C(F)F + [H] (hydrogen atom); 108.1
- C-H: [CH2]C(C)(C)C=CC(=C)C(F)F + [H] (hydrogen atom); 102.3
- C-H: C=C(C=CC(C)(C)C)[C](F)F + [H] (hydrogen atom); 92.9

**COS(=O)(=O)c1cccc(N)c1**

- C-O: [CH3] (methyl radical) + Nc1cccc(S([O])(=O)=O)c1; 86.8
- O-S: C[O] (methoxy radical) + Nc1cccc([S](=O)=O)c1; 80.3
- C-S: CO[S](=O)=O + Nc1c[c]ccc1; 89.4
- C-N: COS(=O)(=O)c1c[c]ccc1 + [NH2] (amino radical); 105.5
- C-H: [CH2]OS(=O)(=O)c1cccc(N)c1 + [H] (hydrogen atom); 100.6
- C-H: COS(=O)(=O)c1[c]ccc(N)c1 + [H] (hydrogen atom); 115.8
- C-H: COS(=O)(=O)c1c[c]cc(N)c1 + [H] (hydrogen atom); 113.1
- C-H: COS(=O)(=O)c1cc[c]c(N)c1 + [H] (hydrogen atom); 113.5
- N-H: COS(=O)(=O)c1cccc([NH])c1 + [H] (hydrogen atom); 92.9
- C-H: COS(=O)(=O)c1[c]c(N)ccc1 + [H] (hydrogen atom); 115.3

**FC(F)N1c2ccccc2NC1F**

- C-F: [F] (fluorine atom) + F[CH]N1c2ccccc2NC1F; 118.7
- C-N: F[CH]F + FC1[N]c2ccccc2N1; 77.7
- C-F: FC(F)N1[CH]Nc2ccccc21 + [F] (fluorine atom); 111.6
- C-H: F[C](F)N1c2ccccc2NC1F + [H] (hydrogen atom); 100.6
- C-H: FC(F)N1c2[c]cccc2NC1F + [H] (hydrogen atom); 114.4
- C-H: FC(F)N1c2c[c]ccc2NC1F + [H] (hydrogen atom); 113.6
- C-H: FC(F)N1c2cc[c]cc2NC1F + [H] (hydrogen atom); 113.4
- C-H: FC(F)N1c2ccc[c]c2NC1F + [H] (hydrogen atom); 114.4
- N-H: FC(F)N1c2ccccc2[N]C1F + [H] (hydrogen atom); 85.4
- C-H: F[C]1Nc2ccccc2N1C(F)F + [H] (hydrogen atom); 94.9

**CC(C)(C)n1c(CCO)cc(C=O)c1CCO**

- C-C: [CH3] (methyl radical) + C[C](C)n1c(CCO)cc(C=O)c1CCO; 75.2
- C-N: C[C](C)C (tert-butyl radical) + O=CC1=C(CCO)[N]C(CCO)=C1; 61.9
- C-C: CC(C)(C)n1[c]cc(C=O)c1CCO + [CH2]CO; 101.5
- C-C: [CH2]c1cc(C=O)c(CCO)n1C(C)(C)C + [CH2]O; 73.5
- C-O: [CH2]Cc1cc(C=O)c(CCO)n1C(C)(C)C + [OH] (hydroxyl radical); 94.5
- C-C: CC(C)(C)n1c(CCO)[c]cc1CCO + [CH]=O (formyl radical); 108.3
- C-C: CC(C)(C)n1[c]c(C=O)cc1CCO + [CH2]CO; 102.3
- C-C: [CH2]c1c(C=O)cc(CCO)n1C(C)(C)C + [CH2]O; 71.1
- C-H: [CH2]C(C)(C)n1c(CCO)cc(C=O)c1CCO + [H] (hydrogen atom); 100.6
- C-H: CC(C)(C)n1c([CH]CO)cc(C=O)c1CCO + [H] (hydrogen atom); 88.3
- C-H: CC(C)(C)n1c(C[CH]O)cc(C=O)c1CCO + [H] (hydrogen atom); 93.1
- O-H: CC(C)(C)n1c(CC[O])cc(C=O)c1CCO + [H] (hydrogen atom); 106.9
- C-H: CC(C)(C)n1c(CCO)[c]c(C=O)c1CCO + [H] (hydrogen atom); 119.0
- C-H: CC(C)(C)n1c(CCO)cc([C]=O)c1CCO + [H] (hydrogen atom); 90.7
- C-H: CC(C)(C)n1c(CCO)cc(C=O)c1[CH]CO + [H] (hydrogen atom); 86.9
- C-H: CC(C)(C)n1c(CCO)cc(C=O)c1C[CH]O + [H] (hydrogen atom); 92.7
- O-H: CC(C)(C)n1c(CCO)cc(C=O)c1CC[O] + [H] (hydrogen atom); 105.6

**CC(C)(C)CNc1cccc(Cl)c1**

- C-C: [CH3] (methyl radical) + C[C](C)CNc1cccc(Cl)c1; 87.5
- C-C: C[C](C)C (tert-butyl radical) + [CH2]Nc1cccc(Cl)c1; 78.3
- C-N: [CH2]C(C)(C)C + [NH]c1cccc(Cl)c1; 74.7
- C-N: CC(C)(C)C[NH] + Clc1c[c]ccc1; 100.1
- C-Cl: CC(C)(C)CNc1c[c]ccc1 + [Cl] (chlorine atom); 97.1
- C-H: [CH2]C(C)(C)CNc1cccc(Cl)c1 + [H] (hydrogen atom); 101.4
- C-H: CC(C)(C)[CH]Nc1cccc(Cl)c1 + [H] (hydrogen atom); 91.5
- N-H: CC(C)(C)C[N]c1cccc(Cl)c1 + [H] (hydrogen atom); 87.7
- C-H: CC(C)(C)CNc1[c]ccc(Cl)c1 + [H] (hydrogen atom); 113.0
- C-H: CC(C)(C)CNc1c[c]cc(Cl)c1 + [H] (hydrogen atom); 112.5
- C-H: CC(C)(C)CNc1cc[c]c(Cl)c1 + [H] (hydrogen atom); 115.5
- C-H: CC(C)(C)CNc1[c]c(Cl)ccc1 + [H] (hydrogen atom); 113.9

**COC(=O)CC(Cl)C1CCC1**

- C-O: [CH3] (methyl radical) + [O]C(=O)CC(Cl)C1CCC1; 88.5
- C-O: C[O] (methoxy radical) + O=[C]CC(Cl)C1CCC1; 101.1
- C-C: CO[C]=O + [CH2]C(Cl)C1CCC1; 93.1
- C-C: [CH2]C(=O)OC + Cl[CH]C1CCC1; 83.6
- C-Cl: COC(=O)C[CH]C1CCC1 + [Cl] (chlorine atom); 85.4
- C-C: COC(=O)C[CH]Cl + [CH]1CCC1; 90.7
- C-H: [CH2]OC(=O)CC(Cl)C1CCC1 + [H] (hydrogen atom); 99.7
- C-H: COC(=O)[CH]C(Cl)C1CCC1 + [H] (hydrogen atom); 95.0
- C-H: COC(=O)C[C](Cl)C1CCC1 + [H] (hydrogen atom); 96.6
- C-H: COC(=O)CC(Cl)[C]1CCC1 + [H] (hydrogen atom); 97.5
- C-H: COC(=O)CC(Cl)C1[CH]CC1 + [H] (hydrogen atom); 100.5
- C-H: COC(=O)CC(Cl)C1C[CH]C1 + [H] (hydrogen atom); 100.2

**c1ccc(-c2ccsc2)cc1**

- C-C: [c]1ccccc1 (phenyl radical) + [c]1ccsc1; 120.7
- C-H: [c]1ccc(-c2ccsc2)cc1 + [H] (hydrogen atom); 113.0
- C-H: [c]1cccc(-c2ccsc2)c1 + [H] (hydrogen atom); 112.6
- C-H: [c]1ccccc1-c1ccsc1 + [H] (hydrogen atom); 112.4
- C-H: [c]1cscc1-c1ccccc1 + [H] (hydrogen atom); 115.1
- C-H: [c]1cc(-c2ccccc2)cs1 + [H] (hydrogen atom); 117.7
- C-H: [c]1sccc1-c1ccccc1 + [H] (hydrogen atom); 117.7